Calculated conformers of C#CCCC(=O)OCOC(F)(F)F (gas phase, atoms numbered as in the SMILES, hydrogens last, machine-learned potential, ±0.4 kJ/mol)

| conformer | shape | energy above the lowest (kJ/mol) |
| --- | --- | --- |
| 1 | C2-C3-C4-C5 179°; C3-C4-C5-O6 -1°; C4-C5-O7-C8 177°; C5-O7-C8-O9 -81°; O7-C8-O9-C10 -85° | 0.00 |
| 2 | C2-C3-C4-C5 -70°; C3-C4-C5-O6 -26°; C4-C5-O7-C8 175°; C5-O7-C8-O9 -82°; O7-C8-O9-C10 -87° | 1.51 |
| 3 | C2-C3-C4-C5 57°; C3-C4-C5-O6 -128°; C4-C5-O7-C8 -174°; C5-O7-C8-O9 82°; O7-C8-O9-C10 84° | 3.10 |
| 4 | C2-C3-C4-C5 -179°; C3-C4-C5-O6 -109°; C4-C5-O7-C8 -173°; C5-O7-C8-O9 82°; O7-C8-O9-C10 79° | 3.83 |
| 5 | C2-C3-C4-C5 -180°; C3-C4-C5-O6 3°; C4-C5-O7-C8 178°; C5-O7-C8-O9 -172°; O7-C8-O9-C10 91° | 5.67 |